**Computed bond strengths (isolated molecules, 298.15 K, some bonds left out, ±0.5 kcal/mol)**

CS(=O)C1CCOC1=O

bond  radicals formed                            bond dissociation enthalpy (kcal/mol)
C-H   [CH2]S(=O)C1CCOC1=O + [H] (hydrogen atom)  102.0
C-H   CS(=O)C1C[CH]OC1=O + [H] (hydrogen atom)   98.2
C-H   CS(=O)C1[CH]COC1=O + [H] (hydrogen atom)   97.9
C-H   CS(=O)[C]1CCOC1=O + [H] (hydrogen atom)    93.5
C-S   [CH3] (methyl radical) + O=[S]C1CCOC1=O    56.2
C-S   C[S]=O + O=C1[CH]CCO1                      48.6

C=CCCCC(C)(C)C

bond  radicals formed                             bond dissociation enthalpy (kcal/mol)
C-H   [CH]=CCCCC(C)(C)C + [H] (hydrogen atom)     111.5
C-H   C=[C]CCCC(C)(C)C + [H] (hydrogen atom)      107.5
C-H   [CH2]C(C)(C)CCCC=C + [H] (hydrogen atom)    102.0
C-C   [CH]=C (vinyl radical) + [CH2]CCC(C)(C)C    100.4
C-H   C=CCC[CH]C(C)(C)C + [H] (hydrogen atom)     99.3
C-H   C=CC[CH]CC(C)(C)C + [H] (hydrogen atom)     98.6
C-C   [CH2]CC=C + [CH2]C(C)(C)C                   89.0
C-C   C=CCCC[C](C)C + [CH3] (methyl radical)      87.0
C-C   [CH2]CCC=C + C[C](C)C (tert-butyl radical)  85.9
C-H   C=C[CH]CCC(C)(C)C + [H] (hydrogen atom)     85.4
C-C   [CH2]C=C (allyl radical) + [CH2]CC(C)(C)C   73.9

CC(C)Nc1ccccc1N=CC12CCCCC1CC2

bond  radicals formed                                           bond dissociation enthalpy (kcal/mol)
C-H   CC(C)Nc1cc[c]cc1N=CC12CCCCC1CC2 + [H] (hydrogen atom)     113.4
C-H   CC(C)Nc1c[c]ccc1N=CC12CCCCC1CC2 + [H] (hydrogen atom)     112.6
C-H   CC(C)Nc1ccc[c]c1N=CC12CCCCC1CC2 + [H] (hydrogen atom)     112.5
C-H   CC(C)Nc1[c]cccc1N=CC12CCCCC1CC2 + [H] (hydrogen atom)     112.4
C-N   CC(C)[NH] + [c]1ccccc1N=CC12CCCCC1CC2                     103.7
C-H   [CH2]C(C)Nc1ccccc1N=CC12CCCCC1CC2 + [H] (hydrogen atom)   102.2
C-H   CC(C)Nc1ccccc1N=CC12C[CH]C1CCCC2 + [H] (hydrogen atom)    101.9
C-H   CC(C)Nc1ccccc1N=CC12[CH]CC1CCCC2 + [H] (hydrogen atom)    100.8
C-H   CC(C)Nc1ccccc1N=CC12CC[CH]CC1CC2 + [H] (hydrogen atom)    99.5
C-H   CC(C)Nc1ccccc1N=CC12C[CH]CCC1CC2 + [H] (hydrogen atom)    99.0
C-H   CC(C)Nc1ccccc1N=[C]C12CCCCC1CC2 + [H] (hydrogen atom)     97.2
C-H   CC(C)Nc1ccccc1N=CC12CCCC[C]1CC2 + [H] (hydrogen atom)     97.1
C-H   CC(C)Nc1ccccc1N=CC12CCC[CH]C1CC2 + [H] (hydrogen atom)    96.9
C-H   CC(C)Nc1ccccc1N=CC12[CH]CCCC1CC2 + [H] (hydrogen atom)    96.6
C-N   CC(C)Nc1[c]cccc1 + [N]=CC12CCCCC1CC2                      92.8
C-H   C[C](C)Nc1ccccc1N=CC12CCCCC1CC2 + [H] (hydrogen atom)     92.7
C-C   [CH]=Nc1ccccc1NC(C)C + C1CCC2CC[C]2C1                     91.7
N-H   CC(C)[N]c1ccccc1N=CC12CCCCC1CC2 + [H] (hydrogen atom)     89.7
C-C   [CH3] (methyl radical) + C[CH]Nc1ccccc1N=CC12CCCCC1CC2    80.8
C-N   C[CH]C (isopropyl radical) + [NH]c1ccccc1N=CC12CCCCC1CC2  73.2

NCC(N)C(=O)OCF

bond  radicals formed                            bond dissociation enthalpy (kcal/mol)
C-F   [CH2]OC(=O)C(N)CN + [F] (fluorine atom)    115.0
C-H   NCC(N)C(=O)O[CH]F + [H] (hydrogen atom)    101.7
N-H   [NH]C(CN)C(=O)OCF + [H] (hydrogen atom)    101.7
N-H   [NH]CC(N)C(=O)OCF + [H] (hydrogen atom)    100.8
C-H   N[CH]C(N)C(=O)OCF + [H] (hydrogen atom)    93.8
C-O   NCC(N)[C]=O + [O]CF                        93.4
C-N   [NH2] (amino radical) + [CH2]C(N)C(=O)OCF  87.4
C-C   N[CH]CN + O=[C]OCF                         85.6
C-N   NC[CH]C(=O)OCF + [NH2] (amino radical)     81.1
C-H   NC[C](N)C(=O)OCF + [H] (hydrogen atom)     77.9
C-C   [CH2]N + N[CH]C(=O)OCF                     63.5

COC(=O)c1cccc(C(=O)NCCO)c1

bond  radicals formed                                          bond dissociation enthalpy (kcal/mol)
C-H   COC(=O)c1[c]ccc(C(=O)NCCO)c1 + [H] (hydrogen atom)       114.0
C-H   COC(=O)c1c[c]cc(C(=O)NCCO)c1 + [H] (hydrogen atom)       113.3
C-H   COC(=O)c1[c]c(C(=O)NCCO)ccc1 + [H] (hydrogen atom)       111.9
C-H   COC(=O)c1cc[c]c(C(=O)NCCO)c1 + [H] (hydrogen atom)       111.6
C-C   CO[C]=O + O=C(NCCO)c1c[c]ccc1                            108.3
N-H   COC(=O)c1cccc(C(=O)[N]CCO)c1 + [H] (hydrogen atom)       106.5
O-H   COC(=O)c1cccc(C(=O)NCC[O])c1 + [H] (hydrogen atom)       106.3
C-C   COC(=O)c1c[c]ccc1 + O=[C]NCCO                            102.5
C-O   C[O] (methoxy radical) + O=[C]c1cccc(C(=O)NCCO)c1        101.5
C-H   [CH2]OC(=O)c1cccc(C(=O)NCCO)c1 + [H] (hydrogen atom)     99.4
C-N   COC(=O)c1cccc(C([NH])=O)c1 + [CH2]CO                     97.4
C-N   COC(=O)c1cccc([C]=O)c1 + [NH]CCO                         97.2
C-O   [CH2]CNC(=O)c1cccc(C(=O)OC)c1 + [OH] (hydroxyl radical)  96.8
C-H   COC(=O)c1cccc(C(=O)N[CH]CO)c1 + [H] (hydrogen atom)      93.8
C-H   COC(=O)c1cccc(C(=O)NC[CH]O)c1 + [H] (hydrogen atom)      92.5
C-O   [CH3] (methyl radical) + [O]C(=O)c1cccc(C(=O)NCCO)c1     88.6
C-C   [CH2]NC(=O)c1cccc(C(=O)OC)c1 + [CH2]O                    81.8

CN(C)c1ccc2ccc(CO)nc2c1

bond  radicals formed                                       bond dissociation enthalpy (kcal/mol)
C-H   CN(C)c1[c]c2nc(CO)ccc2cc1 + [H] (hydrogen atom)       114.0
C-H   CN(C)c1ccc2c[c]c(CO)nc2c1 + [H] (hydrogen atom)       113.6
C-H   CN(C)c1c[c]c2ccc(CO)nc2c1 + [H] (hydrogen atom)       112.7
C-H   CN(C)c1ccc2[c]cc(CO)nc2c1 + [H] (hydrogen atom)       112.4
C-H   CN(C)c1[c]cc2ccc(CO)nc2c1 + [H] (hydrogen atom)       111.2
O-H   CN(C)c1ccc2ccc(C[O])nc2c1 + [H] (hydrogen atom)       107.4
C-C   CN(C)c1ccc2cc[c]nc2c1 + [CH2]O                        97.5
C-N   C[N]C + OCc1ccc2cc[c]cc2n1                            96.0
C-H   [CH2]N(C)c1ccc2ccc(CO)nc2c1 + [H] (hydrogen atom)     90.1
C-O   [CH2]c1ccc2ccc(N(C)C)cc2n1 + [OH] (hydroxyl radical)  85.5
C-H   CN(C)c1ccc2ccc([CH]O)nc2c1 + [H] (hydrogen atom)      79.2
C-N   [CH3] (methyl radical) + C[N]c1ccc2ccc(CO)nc2c1       70.3